Effects of one substituent, computed (gas phase, 298.15 K, from a machine-learned potential, ±0.5 kcal/mol):

Bond dissociation enthalpy

| substituent | molecule | product | bond dissociation enthalpy (kcal/mol) |
| --- | --- | --- | --- |
| methyl | CCc1cccc(CN)c1 | CCc1[c]c(CN)ccc1 + [H] | 112.3 |
| 2-hydroxyethyl | NCc1cccc(CCCO)c1 | NCc1[c]c(CCCO)ccc1 + [H] | 112.7 |
| H | Cc1cccc(CN)c1 | Cc1[c]c(CN)ccc1 + [H] | 112.2 |
| aminomethyl | NCCc1cccc(CN)c1 | NCCc1[c]c(CN)ccc1 + [H] | 112.6 |
| methoxymethyl | COCCc1cccc(CN)c1 | COCCc1[c]c(CN)ccc1 + [H] | 112.4 |
| carbamoyl | NCc1cccc(CC(N)=O)c1 | NCc1[c]c(CC(N)=O)ccc1 + [H] | 112.7 |
| phenyl | NCc1cccc(Cc2ccccc2)c1 | NCc1[c]c(Cc2ccccc2)ccc1 + [H] | 112.5 |
| amino | NCc1cccc(CN)c1 | NCc1[c]c(CN)ccc1 + [H] | 112.2 |
| hydroxymethyl | NCc1cccc(CCO)c1 | NCc1[c]c(CCO)ccc1 + [H] | 112.3 |

| substituent | molecule | product | bond dissociation enthalpy (kcal/mol) |
| --- | --- | --- | --- |
| cyclopropyl | CC(=O)NC1CN(C2CC2)CCO1 | CC(=O)N[C]1CN(C2CC2)CCO1 + [H] | 96.9 |
| tert-butyl | CC(=O)NC1CN(C(C)(C)C)CCO1 | CC(=O)N[C]1CN(C(C)(C)C)CCO1 + [H] | 94.8 |
| benzyl | CC(=O)NC1CN(Cc2ccccc2)CCO1 | CC(=O)N[C]1CN(Cc2ccccc2)CCO1 + [H] | 95.1 |
| fluoro | CC(=O)NC1CN(F)CCO1 | CC(=O)N[C]1CN(F)CCO1 + [H] | 95.4 |
| methylsulfonyl | CC(=O)NC1CN(S(C)(=O)=O)CCO1 | CC(=O)N[C]1CN(S(C)(=O)=O)CCO1 + [H] | 95.9 |
| acetyl | CC(=O)NC1CN(C(C)=O)CCO1 | CC(=O)N[C]1CN(C(C)=O)CCO1 + [H] | 94.1 |
| carboxy | CC(=O)NC1CN(C(=O)O)CCO1 | CC(=O)N[C]1CN(C(=O)O)CCO1 + [H] | 94.6 |
| ethyl | CCN1CCOC(NC(C)=O)C1 | CCN1CCO[C](NC(C)=O)C1 + [H] | 95.2 |
| hydroxy | CC(=O)NC1CN(O)CCO1 | CC(=O)N[C]1CN(O)CCO1 + [H] | 94.9 |
| hydroxymethyl | CC(=O)NC1CN(CO)CCO1 | CC(=O)N[C]1CN(CO)CCO1 + [H] | 94.5 |
| carbamoyl | CC(=O)NC1CN(C(N)=O)CCO1 | CC(=O)N[C]1CN(C(N)=O)CCO1 + [H] | 93.3 |
| methyl | CC(=O)NC1CN(C)CCO1 | CC(=O)N[C]1CN(C)CCO1 + [H] | 94.6 |

Hydrogenation of the C=C bond with [H][H]

| substituent | molecule | product | reaction enthalpy (kcal/mol) |
| --- | --- | --- | --- |
| H | FC(F)(F)C1C=C1 | FC(F)(F)C1CC1 | -54.0 |
| carboxymethyl | O=C(O)CC1=CC1C(F)(F)F | O=C(O)CC1CC1C(F)(F)F | -51.7 |
| aminomethyl | NCC1=CC1C(F)(F)F | NCC1CC1C(F)(F)F | -51.1 |
| difluoromethyl | FC(F)C1=CC1C(F)(F)F | FC(F)C1CC1C(F)(F)F | -57.4 |
| 2-hydroxyethyl | OCCC1=CC1C(F)(F)F | OCCC1CC1C(F)(F)F | -49.8 |
| amino | NC1=CC1C(F)(F)F | NC1CC1C(F)(F)F | -46.4 |